## Isomers (calculated, gas phase, 298.15 K)

### C7H12N4O2S (±0.6 kcal/mol)

{"isomer": "CC(C)(C)NS(=O)(=O)c1ccnnn1", "delta_h_relative_to_the_lowest_isomer_listed_kcal_per_mol": 13.1}
{"isomer": "CO[C@@H]1CCCN1COc1nnsn1", "delta_h_relative_to_the_lowest_isomer_listed_kcal_per_mol": 0.0}

### C8H11NOS (±0.2 kcal/mol)

{"isomer": "COC[C@@H]1N[C@@H]1c1cccs1", "delta_h_relative_to_the_lowest_isomer_listed_kcal_per_mol": 2.1}
{"isomer": "COC[C@@H]1N[C@H]1c1cccs1", "delta_h_relative_to_the_lowest_isomer_listed_kcal_per_mol": 0.0}

### C10H6N2O3 (±0.7 kcal/mol)

{"isomer": "O=Cc1nccc2ccc([N+](=O)[O-])cc12", "delta_h_relative_to_the_lowest_isomer_listed_kcal_per_mol": 72.3}
{"isomer": "O=Cc1ccc2cncnc2c1C(=O)O", "delta_h_relative_to_the_lowest_isomer_listed_kcal_per_mol": 0.0}

### C8H16N2O4S (±0.2 kcal/mol)

{"isomer": "O=S(=O)(N[C@@H]1CCOCO1)[C@@H]1CCCN1", "delta_h_relative_to_the_lowest_isomer_listed_kcal_per_mol": 2.1}
{"isomer": "O=S(=O)(N[C@@H]1CCOCO1)[C@H]1CCCN1", "delta_h_relative_to_the_lowest_isomer_listed_kcal_per_mol": 0.0}

### C5H2ClN3 (±0.4 kcal/mol)

{"isomer": "N#Cc1ccc(Cl)nn1", "delta_h_relative_to_the_lowest_isomer_listed_kcal_per_mol": 23.9}
{"isomer": "N#Cc1cnc(Cl)cn1", "delta_h_relative_to_the_lowest_isomer_listed_kcal_per_mol": 4.9}
{"isomer": "N#Cc1ncc(Cl)cn1", "delta_h_relative_to_the_lowest_isomer_listed_kcal_per_mol": 4.2}
{"isomer": "N#Cc1ccnc(Cl)n1", "delta_h_relative_to_the_lowest_isomer_listed_kcal_per_mol": 1.8}
{"isomer": "N#Cc1cnc(Cl)nc1", "delta_h_relative_to_the_lowest_isomer_listed_kcal_per_mol": 0.0}

### C5H5ClF2O (±0.19 kcal/mol)

{"isomer": "O=C[C@@H](Cl)/C=C\\C(F)F", "delta_h_relative_to_the_lowest_isomer_listed_kcal_per_mol": 1.9}
{"isomer": "O=C[C@@H](Cl)/C=C/C(F)F", "delta_h_relative_to_the_lowest_isomer_listed_kcal_per_mol": 0.0}

### C7H12N2O (±0.5 kcal/mol)

{"isomer": "C1NC[C@@H]2OC[C@@]23NC[C@@H]13", "delta_h_relative_to_the_lowest_isomer_listed_kcal_per_mol": 42.3}
{"isomer": "C[C@@H]1C[C@H](NO)C[C@H]1C#N", "delta_h_relative_to_the_lowest_isomer_listed_kcal_per_mol": 25.9}
{"isomer": "N#COC[C@@H]1CCCNC1", "delta_h_relative_to_the_lowest_isomer_listed_kcal_per_mol": 16.1}
{"isomer": "COc1ccnn1C(C)C", "delta_h_relative_to_the_lowest_isomer_listed_kcal_per_mol": 11.5}
{"isomer": "CN[C@@H]1CC[C@H](C#N)OC1", "delta_h_relative_to_the_lowest_isomer_listed_kcal_per_mol": 10.9}
{"isomer": "CCc1noc(C(C)C)n1", "delta_h_relative_to_the_lowest_isomer_listed_kcal_per_mol": 3.9}
{"isomer": "CC(C)(C)Oc1cc[nH]n1", "delta_h_relative_to_the_lowest_isomer_listed_kcal_per_mol": 3.8}
{"isomer": "CC(=O)N1[C@@H]2CCC[C@@]21N", "delta_h_relative_to_the_lowest_isomer_listed_kcal_per_mol": 2.6}
{"isomer": "CC(C)N(C)c1ncco1", "delta_h_relative_to_the_lowest_isomer_listed_kcal_per_mol": 2.6}
{"isomer": "CCC(C)(C)c1nnco1", "delta_h_relative_to_the_lowest_isomer_listed_kcal_per_mol": 2.1}
{"isomer": "C[C@@H]1NCOC[C@H]1CC#N", "delta_h_relative_to_the_lowest_isomer_listed_kcal_per_mol": 1.8}
{"isomer": "N#C[C@@H]1C[C@@H](CO)CCN1", "delta_h_relative_to_the_lowest_isomer_listed_kcal_per_mol": 0.0}

### C8H7BrFNO (±0.5 kcal/mol)

{"isomer": "O=N[C@@H](Br)Cc1ccc(F)cc1", "delta_h_relative_to_the_lowest_isomer_listed_kcal_per_mol": 63.7}
{"isomer": "O=N[C@@H](CBr)c1ccc(F)cc1", "delta_h_relative_to_the_lowest_isomer_listed_kcal_per_mol": 63.7}
{"isomer": "CC(=O)Nc1ccc(F)c(Br)c1", "delta_h_relative_to_the_lowest_isomer_listed_kcal_per_mol": 2.8}
{"isomer": "O=C(N[C@@H](F)Br)c1ccccc1", "delta_h_relative_to_the_lowest_isomer_listed_kcal_per_mol": 1.0}
{"isomer": "O=C(CBr)Nc1cccc(F)c1", "delta_h_relative_to_the_lowest_isomer_listed_kcal_per_mol": 1.0}
{"isomer": "CC(=O)Nc1ccc(F)cc1Br", "delta_h_relative_to_the_lowest_isomer_listed_kcal_per_mol": 0.0}